Computed reaction energies (isolated molecules, 298.15 K, from a machine-learned potential, ±3 kJ/mol)

reaction: type, heat of reaction (kJ/mol), ΔG (kJ/mol), log10 K
CO + NC(C(=O)O)C(=O)OCS = COC(=O)C(N)C(=O)OCS + O: reverse of the hydrolysis of the C(=O)-O bond, -23, -19, 3.3
COC(=O)C(N)C(=O)OC(S)Cl + Cl = COC(=O)C(N)C(=O)OCS + ClCl: reverse of the chlorination of a saturated carbon, 102, 101, -17.8
COC(=O)C(C)N + O=COCS = COC(=O)C(N)C(=O)OCS + C: reverse of the exchange of groups with methane, -25, -15, 2.6
COC(=O)C(N)(Cl)C(=O)OCS + Cl = COC(=O)C(N)C(=O)OCS + ClCl: reverse of the chlorination of a saturated carbon, 105, 101, -17.7